Conformers (computed, isolated molecules, atoms numbered as in the SMILES, hydrogens last, from a machine-learned potential, ±0.1 kcal/mol):

CC(=O)NCNC(=O)NCCO

conformer: shape | energy above the lowest (kcal/mol)
1: C1-C2-N4-C5 -175°; C2-N4-C5-N6 65°; N4-C5-N6-C7 67°; C5-N6-C7-O8 15°; N6-C7-N9-C10 -168°; hydrogen bond O12-H···O8 1.84 Å | 0.00
2: C1-C2-N4-C5 172°; C2-N4-C5-N6 -69°; N4-C5-N6-C7 -65°; C5-N6-C7-O8 -12°; N6-C7-N9-C10 168° | 0.75
3: C1-C2-N4-C5 175°; C2-N4-C5-N6 -85°; N4-C5-N6-C7 95°; C5-N6-C7-O8 178°; N6-C7-N9-C10 -169°; hydrogen bond N9-H···O3 1.96 Å; hydrogen bond O12-H···O3 2.03 Å | 1.10
4: C1-C2-N4-C5 -176°; C2-N4-C5-N6 60°; N4-C5-N6-C7 65°; C5-N6-C7-O8 26°; N6-C7-N9-C10 51°; hydrogen bond N6-H···O12 1.83 Å; hydrogen bond O12-H···O3 2.03 Å | 2.14

C#C[C@H]1CN([N+](=O)[O-])CCO1

conformer: shape; energy above the lowest (kcal/mol)
1: C4-N5-N6-O7 158°; 0.00
2: C4-N5-N6-O7 -158°; 0.01
3: C4-N5-N6-O7 -158°; 0.54
4: C4-N5-N6-O7 19°; 4.29

Cc1ccc(O[C@H](C)C#N)c(CN)c1

conformer: shape | energy above the lowest (kcal/mol)
1: C4-C5-O6-C7 -88°; C5-O6-C7-C8 -162°; C5-C11-C12-N13 -76°; C11-C12-N13-H26 180° | 0.00
2: C4-C5-O6-C7 77°; C5-O6-C7-C8 -173°; C5-C11-C12-N13 132°; C11-C12-N13-H26 -72° | 0.72
3: C4-C5-O6-C7 -5°; C5-O6-C7-C8 -166°; C5-C11-C12-N13 170°; C11-C12-N13-H26 -70° | 0.94
4: C4-C5-O6-C7 65°; C5-O6-C7-C8 -171°; C5-C11-C12-N13 -71°; C11-C12-N13-H26 -178° | 1.94